## Interaction energies, calculated (isolated molecules, molecules kept rigid in the shapes that they have in contact, zero with the same shapes far apart, ±0.1 kcal/mol)

### N#CC/C=C/Cl and hydrogen cyanide, C#N, N···H

| distance (Å) | interaction energy (kcal/mol) |
| --- | --- |
| 1.78 | -2.6 |
| 1.98 | -4.8 |
| 2.18 | -5.3 |
| 2.38 | -5.1 |
| 2.58 | -4.5 |
| 2.88 | -3.6 |
| 3.18 | -2.9 |
| 3.68 | -2.0 |
| 4.18 | -1.4 |
| 5.18 | -0.8 |
| 6.18 | -0.5 |
| 8.18 | -0.3 |

### O/C=C/C1CC1 and thiophene, c1ccsc1, C···S

| distance (Å) | interaction energy (kcal/mol) |
| --- | --- |
| 3.37 | -2.6 |
| 3.57 | -4.8 |
| 3.77 | -5.3 |
| 3.97 | -5.0 |
| 4.17 | -4.4 |
| 4.47 | -3.4 |
| 4.77 | -2.6 |
| 5.27 | -1.6 |
| 5.77 | -1.0 |
| 6.77 | -0.4 |
| 7.77 | -0.2 |
| 9.77 | -0.1 |

### C=C(C)[C@@H]1C=N1 and benzene, c1ccccc1, C···C

| distance (Å) | interaction energy (kcal/mol) |
| --- | --- |
| 2.99 | -2.2 |
| 3.19 | -4.1 |
| 3.39 | -4.6 |
| 3.59 | -4.3 |
| 3.79 | -3.8 |
| 4.09 | -2.9 |
| 4.39 | -2.1 |
| 4.89 | -1.3 |
| 5.39 | -0.7 |
| 6.39 | -0.3 |
| 7.39 | -0.1 |
| 9.39 | 0.0 |

### tetramethylammonium, C[N+](C)(C)C and water, O, C···O

| distance (Å) | interaction energy (kcal/mol) |
| --- | --- |
| 2.95 | -7.9 |
| 3.15 | -9.7 |
| 3.35 | -10.1 |
| 3.55 | -9.9 |
| 3.75 | -9.3 |
| 4.05 | -8.2 |
| 4.35 | -7.1 |
| 4.85 | -5.6 |
| 5.35 | -4.5 |
| 6.35 | -3.1 |
| 7.35 | -2.3 |
| 9.35 | -1.4 |

### CC[C@@H](C)CO and methylamine, CN, H···N

| distance (Å) | interaction energy (kcal/mol) |
| --- | --- |
| 1.52 | -2.6 |
| 1.72 | -7.0 |
| 1.92 | -7.9 |
| 2.12 | -7.5 |
| 2.32 | -6.4 |
| 2.62 | -4.9 |
| 2.92 | -3.6 |
| 3.42 | -2.1 |
| 3.92 | -1.3 |
| 4.92 | -0.6 |
| 5.92 | -0.3 |
| 7.92 | -0.1 |

### O=C([SiH3])C[SiH3] and dimethyl ether, COC, Si···O

| distance (Å) | interaction energy (kcal/mol) |
| --- | --- |
| 2.50 | -3.3 |
| 2.70 | -5.8 |
| 2.90 | -6.4 |
| 3.10 | -6.1 |
| 3.30 | -5.4 |
| 3.60 | -4.2 |
| 3.90 | -3.1 |
| 4.40 | -1.9 |
| 4.90 | -1.2 |
| 5.90 | -0.5 |
| 6.90 | -0.2 |
| 8.90 | -0.1 |